# Computed conformers (gas phase, atoms numbered as in the SMILES, hydrogens last, from a machine-learned potential, ±0.4 kJ/mol)

## C(=N/[C@@H]1CC[C@@H]2SCC[C@@H]21)/c1ncccc1COC1CCCCC1

| conformer | shape | ΔE (kJ/mol) |
| --- | --- | --- |
| 1 | C1-N2-C3-C4 -141°; N2-C1-C11-N12 -42°; C15-C16-C17-O18 130°; C16-C17-O18-C19 -62°; C17-O18-C19-C20 -73°; O18 on C19 axial | 0.0 |
| 2 | C1-N2-C3-C4 -103°; N2-C1-C11-N12 83°; C15-C16-C17-O18 122°; C16-C17-O18-C19 -58°; C17-O18-C19-C20 -62°; O18 on C19 axial | 6.7 |
| 3 | C1-N2-C3-C4 -147°; N2-C1-C11-N12 -93°; C15-C16-C17-O18 -118°; C16-C17-O18-C19 -171°; C17-O18-C19-C20 -158°; O18 on C19 equatorial | 6.8 |
| 4 | C1-N2-C3-C4 -122°; N2-C1-C11-N12 71°; C15-C16-C17-O18 112°; C16-C17-O18-C19 172°; C17-O18-C19-C20 -77°; O18 on C19 equatorial | 9.6 |

## C(=N/[C@@H]1CC[C@@H]2SCC[C@H]21)/c1ncccc1COC1CCCCC1

| conformer | shape | ΔE (kJ/mol) |
| --- | --- | --- |
| 1 | C1-N2-C3-C4 -137°; N2-C1-C11-N12 -112°; C15-C16-C17-O18 -25°; C16-C17-O18-C19 166°; C17-O18-C19-C20 -172°; O18 on C19 equatorial | 0.0 |
| 2 | C1-N2-C3-C4 -70°; N2-C1-C11-N12 -61°; C15-C16-C17-O18 33°; C16-C17-O18-C19 72°; C17-O18-C19-C20 -161°; O18 on C19 equatorial | 1.4 |
| 3 | C1-N2-C3-C4 -67°; N2-C1-C11-N12 -53°; C15-C16-C17-O18 -100°; C16-C17-O18-C19 -173°; C17-O18-C19-C20 83°; O18 on C19 equatorial | 6.1 |
| 4 | C1-N2-C3-C4 39°; N2-C1-C11-N12 60°; C15-C16-C17-O18 -116°; C16-C17-O18-C19 -155°; C17-O18-C19-C20 -71°; O18 on C19 equatorial | 15.7 |

## C(=N/C1CCCC1)/c1cccc2ccccc12

| conformer | shape | ΔE (kJ/mol) |
| --- | --- | --- |
| 1 | C1-N2-C3-C4 117°; N2-C1-C8-C9 -60° | 0.0 |
| 2 | C1-N2-C3-C4 119°; N2-C1-C8-C9 -109° | 0.1 |
| 3 | C1-N2-C3-C4 -132°; N2-C1-C8-C9 -64° | 0.3 |
| 4 | C1-N2-C3-C4 -113°; N2-C1-C8-C9 91° | 0.5 |

## C(=N\C1CCCC1)/c1cccc2ccccc12

| conformer | shape | ΔE (kJ/mol) |
| --- | --- | --- |
| 1 | C1-N2-C3-C4 123°; N2-C1-C8-C9 180° | 0.0 |
| 2 | C1-N2-C3-C4 128°; N2-C1-C8-C9 180° | 1.3 |
| 3 | C1-N2-C3-C4 127°; N2-C1-C8-C9 179° | 1.7 |
| 4 | C1-N2-C3-C4 118°; N2-C1-C8-C9 -9° | 5.1 |
| 5 | C1-N2-C3-C4 -121°; N2-C1-C8-C9 6° | 5.3 |

## C(=N/C1CCCC1)/c1cnns1

| conformer | shape | ΔE (kJ/mol) |
| --- | --- | --- |
| 1 | C1-N2-C3-C4 -88°; N2-C1-C8-C9 -176° | 0.0 |
| 2 | C1-N2-C3-C4 -156°; N2-C1-C8-C9 175° | 0.3 |
| 3 | C1-N2-C3-C4 -155°; N2-C1-C8-C9 176° | 1.7 |
| 4 | C1-N2-C3-C4 -96°; N2-C1-C8-C9 33° | 4.5 |
| 5 | C1-N2-C3-C4 -147°; N2-C1-C8-C9 -36° | 5.3 |

## C(=N\C1CCCC1)/c1cnns1

| conformer | shape | ΔE (kJ/mol) |
| --- | --- | --- |
| 1 | C1-N2-C3-C4 125°; N2-C1-C8-C9 -180° | 0.0 |
| 2 | C1-N2-C3-C4 -119°; N2-C1-C8-C9 179° | 0.5 |
| 3 | C1-N2-C3-C4 -126°; N2-C1-C8-C9 180° | 0.6 |
| 4 | C1-N2-C3-C4 124°; N2-C1-C8-C9 180° | 0.8 |
| 5 | C1-N2-C3-C4 -126°; N2-C1-C8-C9 0° | 6.4 |